Reaction enthalpies from bond strengths (computed, isolated molecules, 298.15 K, bond dissociation enthalpies in kJ/mol, machine-learned potential, ±2 kJ/mol)

COC(CC=O)COC(C)=O + water (O) → CC(=O)OCC(O)CC=O + methanol (CO)
Broken: C-O in COC(CC=O)COC(C)=O 361, O-H in water (O) 496
Formed: C-O in CC(=O)OCC(O)CC=O 405, O-H in methanol (CO) 438
ΔH = 857 - 843 = 14 kJ/mol